Calculated reaction thermochemistry (isolated molecules, 298.15 K, machine-learned potential, ±0.7 kcal/mol)

reaction	type	reaction enthalpy (kcal/mol)	Gibbs energy of reaction (kcal/mol)	log10 K
CCCC(Br)C(Br)[N+](=O)[O-] ⇌ CCCC=C[N+](=O)[O-] + bromine, BrBr	reverse of the addition of bromine to the C=C bond	22.4	10.7	-7.8
C=CCCC + Cc1ccc(F)cc1 ⇌ CCCC=Cc1ccc(F)cc1 + methane, C	reverse of the exchange of groups with methane	-7.1	-4.4	3.2
C=CCCC + toluene, Cc1ccccc1 ⇌ CCCC=Cc1ccccc1 + methane, C	reverse of the exchange of groups with methane	-7.1	-4.3	3.2
CN(C)CC(Cl)CC(F)(F)F ⇌ CN(C)C=CCC(F)(F)F + hydrogen chloride, Cl	reverse of the addition of hydrogen chloride to the C=C bond	8.3	-3.0	2.2